Computed conformers of CN[C@@H]1C[C@@H](B(O)O)[C@@H](F)N1 (isolated molecules, atoms numbered as in the SMILES, hydrogens last, ±0.1 kcal/mol)

conformer  shape                                                                     energy above the lowest (kcal/mol)
1          C1-N2-C3-C4 177°; C4-C5-B6-O7 89°; C5-B6-O7-H20 2°; C5-B6-O8-H21 177°     0.00
2          C1-N2-C3-C4 50°; C4-C5-B6-O7 91°; C5-B6-O7-H20 2°; C5-B6-O8-H21 177°      0.88
3          C1-N2-C3-C4 50°; C4-C5-B6-O7 -88°; C5-B6-O7-H20 -4°; C5-B6-O8-H21 2°      3.87
4          C1-N2-C3-C4 -85°; C4-C5-B6-O7 -5°; C5-B6-O7-H20 180°; C5-B6-O8-H21 -178°  6.02
5          C1-N2-C3-C4 51°; C4-C5-B6-O7 -2°; C5-B6-O7-H20 179°; C5-B6-O8-H21 -178°   6.20